A distorted molecule: calculated positions (Å) and forces (eV/Å, ±0.009); atoms in the order of the SMILES, hydrogens last

# O=C1OC[C@H](CO)[C@@H]1Cl

Energy above the relaxed shape: 1.405 eV

16
positions, forces
O -1.825 -2.721 0.701 1.379 2.121 -0.577
C -1.017 -1.800 0.558 -3.240 -3.518 1.190
O 0.216 -1.902 0.946 1.153 -1.497 0.791
C 0.899 -0.738 0.651 2.952 1.365 0.413
C 0.078 -0.021 -0.392 2.903 1.444 -0.523
C 0.389 1.455 -0.587 -3.173 0.368 4.295
O 1.652 1.605 -0.962 1.003 -7.230 -0.755
C -1.205 -0.469 -0.006 -6.934 1.396 -1.948
Cl -2.104 0.632 1.254 0.936 -0.864 -0.627
H 1.019 -0.138 1.575 -0.156 -0.152 -0.417
H 1.910 -1.017 0.306 -0.504 0.226 0.128
H 0.312 -0.432 -1.360 0.032 -0.670 -0.492
H 0.168 2.011 0.432 0.369 -1.001 -1.658
H -0.336 1.836 -1.256 -0.742 0.583 -1.087
H 1.886 2.427 -1.005 2.031 7.305 -0.382
H -2.051 -0.517 -0.839 1.991 0.123 1.649